Enthalpies of homolysis (computed, gas phase, 298.15 K, some bonds left out, machine-learned potential, ±1.9 kJ/mol):

**C=CC=CF**

{"bond": "C-F", "radicals_formed": "[CH]=CC=C + [F]", "enthalpy_of_homolysis_kj_per_mol": 520.4}
{"bond": "C-C", "radicals_formed": "[CH]=C + [CH]=CF", "enthalpy_of_homolysis_kj_per_mol": 498.1}
{"bond": "C-H", "radicals_formed": "C=CC=[C]F + [H]", "enthalpy_of_homolysis_kj_per_mol": 475.0}
{"bond": "C-H", "radicals_formed": "[CH]=CC=CF + [H]", "enthalpy_of_homolysis_kj_per_mol": 467.8}
{"bond": "C-H", "radicals_formed": "C=C[C]=CF + [H]", "enthalpy_of_homolysis_kj_per_mol": 441.3}
{"bond": "C-H", "radicals_formed": "C=[C]C=CF + [H]", "enthalpy_of_homolysis_kj_per_mol": 430.4}

**C=CC=CN**

{"bond": "C-C", "radicals_formed": "[CH]=C + [CH]=CN", "enthalpy_of_homolysis_kj_per_mol": 492.0}
{"bond": "C-H", "radicals_formed": "[CH]=CC=CN + [H]", "enthalpy_of_homolysis_kj_per_mol": 467.7}
{"bond": "C-H", "radicals_formed": "C=CC=[C]N + [H]", "enthalpy_of_homolysis_kj_per_mol": 449.5}
{"bond": "C-H", "radicals_formed": "C=C[C]=CN + [H]", "enthalpy_of_homolysis_kj_per_mol": 441.1}
{"bond": "C-N", "radicals_formed": "[CH]=CC=C + [NH2]", "enthalpy_of_homolysis_kj_per_mol": 432.3}
{"bond": "C-H", "radicals_formed": "C=[C]C=CN + [H]", "enthalpy_of_homolysis_kj_per_mol": 413.4}
{"bond": "N-H", "radicals_formed": "C=CC=C[NH] + [H]", "enthalpy_of_homolysis_kj_per_mol": 341.1}

**C=CC=CNC(C)=O**

{"bond": "C-C", "radicals_formed": "[CH]=C + [CH]=CNC(C)=O", "enthalpy_of_homolysis_kj_per_mol": 491.3}
{"bond": "C-H", "radicals_formed": "C=CC=[C]NC(C)=O + [H]", "enthalpy_of_homolysis_kj_per_mol": 469.7}
{"bond": "C-H", "radicals_formed": "[CH]=CC=CNC(C)=O + [H]", "enthalpy_of_homolysis_kj_per_mol": 468.0}
{"bond": "C-N", "radicals_formed": "[CH]=CC=C + CC([NH])=O", "enthalpy_of_homolysis_kj_per_mol": 465.3}
{"bond": "C-H", "radicals_formed": "C=C[C]=CNC(C)=O + [H]", "enthalpy_of_homolysis_kj_per_mol": 439.1}
{"bond": "C-H", "radicals_formed": "[CH2]C(=O)NC=CC=C + [H]", "enthalpy_of_homolysis_kj_per_mol": 412.3}
{"bond": "C-H", "radicals_formed": "C=[C]C=CNC(C)=O + [H]", "enthalpy_of_homolysis_kj_per_mol": 411.3}
{"bond": "C-C", "radicals_formed": "C=CC=CN[C]=O + [CH3]", "enthalpy_of_homolysis_kj_per_mol": 374.0}
{"bond": "N-H", "radicals_formed": "C=CC=C[N]C(C)=O + [H]", "enthalpy_of_homolysis_kj_per_mol": 369.2}
{"bond": "C-N", "radicals_formed": "C=CC=C[NH] + C[C]=O", "enthalpy_of_homolysis_kj_per_mol": 317.5}

**C=CC=CN[N+](=O)[O-]**

{"bond": "C-C", "radicals_formed": "[CH]=C + [CH]=CN[N+](=O)[O-]", "enthalpy_of_homolysis_kj_per_mol": 493.1}
{"bond": "C-H", "radicals_formed": "[CH]=CC=CN[N+](=O)[O-] + [H]", "enthalpy_of_homolysis_kj_per_mol": 463.5}
{"bond": "C-H", "radicals_formed": "C=CC=[C]N[N+](=O)[O-] + [H]", "enthalpy_of_homolysis_kj_per_mol": 459.2}
{"bond": "C-H", "radicals_formed": "C=C[C]=CN[N+](=O)[O-] + [H]", "enthalpy_of_homolysis_kj_per_mol": 438.5}
{"bond": "C-N", "radicals_formed": "[CH]=CC=C + [NH][N+](=O)[O-]", "enthalpy_of_homolysis_kj_per_mol": 434.9}
{"bond": "C-H", "radicals_formed": "C=[C]C=CN[N+](=O)[O-] + [H]", "enthalpy_of_homolysis_kj_per_mol": 409.8}
{"bond": "N-H", "radicals_formed": "C=CC=C[N][N+](=O)[O-] + [H]", "enthalpy_of_homolysis_kj_per_mol": 337.0}
{"bond": "N-N", "radicals_formed": "C=CC=C[NH] + O=[N+][O-]", "enthalpy_of_homolysis_kj_per_mol": 115.4}

**C=CC=COC**

{"bond": "C-C", "radicals_formed": "[CH]=C + [CH]=COC", "enthalpy_of_homolysis_kj_per_mol": 489.0}
{"bond": "C-H", "radicals_formed": "[CH]=CC=COC + [H]", "enthalpy_of_homolysis_kj_per_mol": 467.8}
{"bond": "C-H", "radicals_formed": "C=CC=[C]OC + [H]", "enthalpy_of_homolysis_kj_per_mol": 461.7}
{"bond": "C-H", "radicals_formed": "C=C[C]=COC + [H]", "enthalpy_of_homolysis_kj_per_mol": 436.6}
{"bond": "C-H", "radicals_formed": "C=[C]C=COC + [H]", "enthalpy_of_homolysis_kj_per_mol": 433.3}
{"bond": "C-O", "radicals_formed": "[CH]=CC=C + C[O]", "enthalpy_of_homolysis_kj_per_mol": 424.8}
{"bond": "C-H", "radicals_formed": "[CH2]OC=CC=C + [H]", "enthalpy_of_homolysis_kj_per_mol": 411.6}
{"bond": "C-O", "radicals_formed": "C=CC=C[O] + [CH3]", "enthalpy_of_homolysis_kj_per_mol": 227.4}

**C=CC=COC(F)(F)F**

{"bond": "C-F", "radicals_formed": "C=CC=CO[C](F)F + [F]", "enthalpy_of_homolysis_kj_per_mol": 534.9}
{"bond": "C-C", "radicals_formed": "[CH]=C + [CH]=COC(F)(F)F", "enthalpy_of_homolysis_kj_per_mol": 498.6}
{"bond": "C-H", "radicals_formed": "C=CC=[C]OC(F)(F)F + [H]", "enthalpy_of_homolysis_kj_per_mol": 473.1}
{"bond": "C-H", "radicals_formed": "[CH]=CC=COC(F)(F)F + [H]", "enthalpy_of_homolysis_kj_per_mol": 468.3}
{"bond": "C-O", "radicals_formed": "[CH]=CC=C + [O]C(F)(F)F", "enthalpy_of_homolysis_kj_per_mol": 461.3}
{"bond": "C-H", "radicals_formed": "C=C[C]=COC(F)(F)F + [H]", "enthalpy_of_homolysis_kj_per_mol": 441.1}
{"bond": "C-H", "radicals_formed": "C=[C]C=COC(F)(F)F + [H]", "enthalpy_of_homolysis_kj_per_mol": 426.0}
{"bond": "C-O", "radicals_formed": "C=CC=C[O] + F[C](F)F", "enthalpy_of_homolysis_kj_per_mol": 297.3}

**C=CC=CON=O**

{"bond": "C-C", "radicals_formed": "[CH]=C + [CH]=CON=O", "enthalpy_of_homolysis_kj_per_mol": 496.5}
{"bond": "C-H", "radicals_formed": "[CH]=CC=CON=O + [H]", "enthalpy_of_homolysis_kj_per_mol": 467.9}
{"bond": "C-H", "radicals_formed": "C=C[C]=CON=O + [H]", "enthalpy_of_homolysis_kj_per_mol": 441.1}
{"bond": "C-H", "radicals_formed": "C=[C]C=CON=O + [H]", "enthalpy_of_homolysis_kj_per_mol": 424.0}
{"bond": "C-O", "radicals_formed": "[CH]=CC=C + [O]N=O", "enthalpy_of_homolysis_kj_per_mol": 305.0}
{"bond": "N-O", "radicals_formed": "C=CC=C[O] + [N]=O", "enthalpy_of_homolysis_kj_per_mol": 38.8}

**C=CC=CP(=O)(O)O**

{"bond": "O-P", "radicals_formed": "C=CC=C[P](=O)O + [OH]", "enthalpy_of_homolysis_kj_per_mol": 503.2}
{"bond": "C-C", "radicals_formed": "[CH]=C + [CH]=CP(=O)(O)O", "enthalpy_of_homolysis_kj_per_mol": 487.0}
{"bond": "O-H", "radicals_formed": "C=CC=CP([O])(=O)O + [H]", "enthalpy_of_homolysis_kj_per_mol": 479.8}
{"bond": "C-H", "radicals_formed": "[CH]=CC=CP(=O)(O)O + [H]", "enthalpy_of_homolysis_kj_per_mol": 469.3}
{"bond": "C-H", "radicals_formed": "C=CC=[C]P(=O)(O)O + [H]", "enthalpy_of_homolysis_kj_per_mol": 458.6}
{"bond": "C-P", "radicals_formed": "[CH]=CC=C + O=[P](O)O", "enthalpy_of_homolysis_kj_per_mol": 431.5}
{"bond": "C-H", "radicals_formed": "C=C[C]=CP(=O)(O)O + [H]", "enthalpy_of_homolysis_kj_per_mol": 428.9}
{"bond": "C-H", "radicals_formed": "C=[C]C=CP(=O)(O)O + [H]", "enthalpy_of_homolysis_kj_per_mol": 421.7}